Computed conformers of COc1ccc(/C=C\c2cccc(SC)c2)cc1 (isolated molecules, atoms numbered as in the SMILES, hydrogens last, from a machine-learned potential, ±0.4 kJ/mol)

conformer: shape | energy above the lowest (kJ/mol)
1: C1-O2-C3-C4 0°; C5-C6-C7-C8 45°; C7-C8-C9-C10 -146°; C12-C13-S14-C15 176° | 0.00
2: C1-O2-C3-C4 0°; C5-C6-C7-C8 136°; C7-C8-C9-C10 146°; C12-C13-S14-C15 -172° | 0.39
3: C1-O2-C3-C4 -178°; C5-C6-C7-C8 -43°; C7-C8-C9-C10 148°; C12-C13-S14-C15 -175° | 0.44
4: C1-O2-C3-C4 0°; C5-C6-C7-C8 -40°; C7-C8-C9-C10 145°; C12-C13-S14-C15 3° | 5.47